## Calculated conformers (isolated molecules, atoms numbered as in the SMILES, hydrogens last, machine-learned potential, ±0.004 eV)

### OCN1CSC[C@H](C#Cc2cccnc2)C1

conformer: shape, relative energy (eV)
- 1: H17-O1-C2-N3 55°; O1-C2-N3-C4 -76°; C2 on N3 axial; C8 on C7 equatorial, 0.000
- 2: H17-O1-C2-N3 53°; O1-C2-N3-C4 71°; C2 on N3 axial; C8 on C7 equatorial, 0.066
- 3: H17-O1-C2-N3 -53°; O1-C2-N3-C4 160°; C2 on N3 axial; C8 on C7 equatorial, 0.084
- 4: H17-O1-C2-N3 -115°; O1-C2-N3-C4 64°; C2 on N3 axial; C8 on C7 equatorial, 0.178
- 5: H17-O1-C2-N3 -63°; O1-C2-N3-C4 77°, 0.232

### OCN[C@]1(Cl)Cc2nnn(C(F)F)c2O1

- 1: H16-O1-C2-N3 64°; O1-C2-N3-C4 -78°; C2-N3-C4-Cl5 -64°; N9-N10-C11-F12 -123°, 0.000
- 2: H16-O1-C2-N3 -69°; O1-C2-N3-C4 89°; C2-N3-C4-Cl5 -50°; N9-N10-C11-F12 120°, 0.008
- 3: H16-O1-C2-N3 -60°; O1-C2-N3-C4 81°; C2-N3-C4-Cl5 -164°; N9-N10-C11-F12 117°, 0.016
- 4: H16-O1-C2-N3 63°; O1-C2-N3-C4 -86°; C2-N3-C4-Cl5 59°; N9-N10-C11-F12 -124°, 0.041
- 5: H16-O1-C2-N3 -54°; O1-C2-N3-C4 -93°; C2-N3-C4-Cl5 -178°; N9-N10-C11-F12 -122°, 0.061

### OCN[C@H]1CC[C@H]2CCSCC[C@H]2[C@@H]2CCCC[C@@H]21

- 1: H20-O1-C2-N3 -68°; O1-C2-N3-C4 -51°; C2-N3-C4-C5 171°; C13 on C14 axial; C4 on C19 equatorial, 0.000
- 2: H20-O1-C2-N3 174°; O1-C2-N3-C4 -55°; C2-N3-C4-C5 170°; C13 on C14 axial; C4 on C19 equatorial, 0.022
- 3: H20-O1-C2-N3 71°; O1-C2-N3-C4 59°; C2-N3-C4-C5 87°; C13 on C14 equatorial; C4 on C19 axial, 0.034
- 4: H20-O1-C2-N3 -53°; O1-C2-N3-C4 -178°; C2-N3-C4-C5 164°; C13 on C14 axial; C4 on C19 equatorial, 0.053
- 5: H20-O1-C2-N3 72°; O1-C2-N3-C4 59°; C2-N3-C4-C5 82°, 0.162

### OCN[C@H]1CC[C@H]2CCSCC[C@@H]2[C@@H]2CCCC[C@@H]21

- 1: H20-O1-C2-N3 47°; O1-C2-N3-C4 79°; C2-N3-C4-C5 83°; C13 on C14 axial; C4 on C19 equatorial, 0.000
- 2: H20-O1-C2-N3 75°; O1-C2-N3-C4 -64°; C2-N3-C4-C5 88°; C13 on C14 equatorial; C4 on C19 axial, 0.019
- 3: H20-O1-C2-N3 177°; O1-C2-N3-C4 -61°; C2-N3-C4-C5 90°; C13 on C14 equatorial; C4 on C19 axial, 0.025
- 4: H20-O1-C2-N3 -44°; O1-C2-N3-C4 161°; C2-N3-C4-C5 66°; C13 on C14 axial; C4 on C19 equatorial, 0.040
- 5: H20-O1-C2-N3 173°; O1-C2-N3-C4 -61°; C2-N3-C4-C5 115°; C13 on C14 axial; C4 on C19 equatorial, 0.048

### OCN[C@H]1CCC[C@@]1(O)F

- 1: H11-O1-C2-N3 -177°; O1-C2-N3-C4 68°; C2-N3-C4-C5 157°; C7-C8-O9-H22 -165°; hydrogen bond O9-H···O1 1.82 Å, 0.000
- 2: H11-O1-C2-N3 45°; O1-C2-N3-C4 83°; C2-N3-C4-C5 169°; C7-C8-O9-H22 -176°; hydrogen bond O9-H···O1 1.85 Å, 0.069
- 3: H11-O1-C2-N3 94°; O1-C2-N3-C4 -71°; C2-N3-C4-C5 -81°; C7-C8-O9-H22 -175°; hydrogen bond O9-H···O1 2.19 Å, 0.107
- 4: H11-O1-C2-N3 53°; O1-C2-N3-C4 76°; C2-N3-C4-C5 74°; C7-C8-O9-H22 -166°, 0.109
- 5: H11-O1-C2-N3 -51°; O1-C2-N3-C4 171°; C2-N3-C4-C5 70°; C7-C8-O9-H22 -165°, 0.135

### OCN[C@H]1CCCc2ncoc2O[C@H]1C(F)F

- 1: H18-O1-C2-N3 -50°; O1-C2-N3-C4 168°; C2-N3-C4-C5 58°; O13-C14-C15-F16 176°, 0.000
- 2: H18-O1-C2-N3 72°; O1-C2-N3-C4 65°; C2-N3-C4-C5 157°; O13-C14-C15-F16 -66°, 0.034
- 3: H18-O1-C2-N3 -49°; O1-C2-N3-C4 164°; C2-N3-C4-C5 67°; O13-C14-C15-F16 -68°, 0.051
- 4: H18-O1-C2-N3 179°; O1-C2-N3-C4 63°; C2-N3-C4-C5 137°; O13-C14-C15-F16 179°, 0.101
- 5: H18-O1-C2-N3 74°; O1-C2-N3-C4 50°; C2-N3-C4-C5 54°; O13-C14-C15-F16 52°, 0.102